## Enthalpies of isomers, computed (isolated molecules, 298.15 K)

### C9H10BrN (±0.009 eV)

isomer,enthalpy above the lowest of these (eV)
Br[C@H]1CC[C@@H]1c1ccncc1,0.000
Br[C@H]1CC[C@H]1c1ccncc1,0.099

### C5H8FNO (±0.008 eV)

isomer,enthalpy above the lowest of these (eV)
CC(=O)C/C=N/CF,0.000
CC(=O)C/C=N\CF,0.170

### C8H8FNO2 (±0.01 eV)

isomer,enthalpy above the lowest of these (eV)
C#CC[C@H]1C(=O)NC(=O)[C@@H]1CF,0.000
C#CC[C@H]1C(=O)NC(=O)[C@H]1CF,0.052

### C5H4N2O2S (±0.02 eV)

isomer,enthalpy above the lowest of these (eV)
NC(=O)c1csc(C=O)n1,0.000
O=C(O)c1cnc(S)cn1,0.132
O=[N+]([O-])c1ccnc(S)c1,3.215
O=[N+]([O-])c1cncc(S)c1,3.346
O=[N+]([O-])c1ccncc1S,3.442

### C13H16O3S (±0.012 eV)

isomer,enthalpy above the lowest of these (eV)
CS(=O)(=O)CC(=O)/C=C/CCc1ccccc1,0.000
CS(=O)(=O)CC(=O)/C=C\CCc1ccccc1,0.091

### C5H9NO2S (±0.008 eV)

isomer,enthalpy above the lowest of these (eV)
CS[C@H]1C[C@H](N)C(=O)O1,0.000
CS[C@H]1C[C@@H](N)C(=O)O1,0.026

### C13H22F3N5O2 (±0.014 eV)

isomer,enthalpy above the lowest of these (eV)
CCOc1cc([C@H](N)C(F)(F)F)[nH]c1[C@H](C(C)=O)N(C)CNN,0.000
CCOc1cc([C@H](N)C(F)(F)F)[nH]c1[C@@H](C(C)=O)N(C)CNN,0.065

### C13H18O3 (±0.03 eV)

isomer,enthalpy above the lowest of these (eV)
CO[C@](O)(CC(C)=O)Cc1ccc(C)cc1,0.000
CC(C)(C)CC(=O)[C@H](O)Oc1ccccc1,0.187
COc1ccc(CC(O)(O)C2CCC2)cc1,0.928
C=C(C)C[C@H](O)[C@H](O)c1ccc(OC)cc1,1.000
C=CCC[C@](O)(OC)c1ccc(OC)cc1,1.324